# Isomers, calculated (isolated molecules, 298.15 K, from a machine-learned potential, ±0.009 eV)

## C15H24N4O2

isomer: relative enthalpy (eV)
COC[C@](C)(C[C@H](c1ccc[nH]1)C(C)(C)C)c1nnno1: 0.022
COC[C@](C)(C[C@@H](c1ccc[nH]1)C(C)(C)C)c1nnno1: 0.000

## C6H12FNO

CO[C@H]1CCC[C@H](F)N1: 0.063
CO[C@H]1CCC[C@@H](F)N1: 0.000

## C2H5BN2O4

O=[N+]([O-])C/N=C\B(O)O: 0.228
O=[N+]([O-])C/N=C/B(O)O: 0.000

## C14H13F3

C=CCC(=C)/C=C\c1ccc(C(F)(F)F)cc1: 0.219
C=CCC(=C)/C=C/c1ccc(C(F)(F)F)cc1: 0.000

## C7H13BO4

O=C(O)C[C@H]1CC[C@H](B(O)O)C1: 0.074
O=C(O)C[C@H]1CC[C@@H](B(O)O)C1: 0.000

## C6H10O2S

CC(=O)C[C@H](O)/C=C/S: 0.003
CC(=O)C[C@H](O)/C=C\S: 0.000

## C19H29BrS

C#C[C@H]1CCC[C@H]2S[C@H]3CC[C@](Br)(C(C)(C)C)C[C@@H]3C[C@@H]12: 0.211
C#C[C@H]1CCC[C@H]2S[C@H]3CC[C@](Br)(C(C)(C)C)C[C@H]3C[C@H]12: 0.198
C#C[C@H]1CCC[C@@H]2S[C@@H]3CC[C@](Br)(C(C)(C)C)C[C@H]3C[C@H]12: 0.184
C#C[C@H]1CCC[C@@H]2S[C@H]3CC[C@](Br)(C(C)(C)C)C[C@@H]3C[C@H]12: 0.000

## C6H13N3OS

NN[C@]1(/C=N\O)CC[C@H](S)C1: 0.105
NN[C@]1(/C=N/O)CC[C@H](S)C1: 0.076
NN[C@]1(/C=N\O)CC[C@@H](S)C1: 0.074
NN[C@]1(/C=N/O)CC[C@@H](S)C1: 0.000